Conformers (calculated, gas phase, atoms numbered as in the SMILES, hydrogens last, ±0.4 kJ/mol)

CN(C)CCO[C@H]1CC[C@H]2CCC[C@H](C(C)(C)C)[C@H]2[C@@H]1Br:

conformer,shape,relative energy (kJ/mol)
1,C1-N2-C4-C5 76°; N2-C4-C5-O6 72°; C4-C5-O6-C7 -83°; C5-O6-C7-C8 121°; C13-C14-C15-C16 49°,0.0
2,C1-N2-C4-C5 -178°; N2-C4-C5-O6 -49°; C4-C5-O6-C7 -67°; C5-O6-C7-C8 117°; C13-C14-C15-C16 -72°,4.9
3,C1-N2-C4-C5 167°; N2-C4-C5-O6 -175°; C4-C5-O6-C7 -77°; C5-O6-C7-C8 121°; C13-C14-C15-C16 167°,6.8
4,C1-N2-C4-C5 168°; N2-C4-C5-O6 -175°; C4-C5-O6-C7 -176°; C5-O6-C7-C8 -70°; C13-C14-C15-C16 49°,10.3
5,C1-N2-C4-C5 92°; N2-C4-C5-O6 -66°; C4-C5-O6-C7 178°; C5-O6-C7-C8 155°; C13-C14-C15-C16 179°,12.7

CN(C)CCO[C@H]1CC[C@H]2CCC[C@H](C(C)(C)C)[C@@H]2[C@@H]1Br:

conformer,shape,relative energy (kJ/mol)
1,C1-N2-C4-C5 84°; N2-C4-C5-O6 -72°; C4-C5-O6-C7 178°; C5-O6-C7-C8 152°; C13-C14-C15-C16 62°,0.0
2,C1-N2-C4-C5 78°; N2-C4-C5-O6 -179°; C4-C5-O6-C7 170°; C5-O6-C7-C8 154°; C13-C14-C15-C16 63°,2.8
3,C1-N2-C4-C5 70°; N2-C4-C5-O6 174°; C4-C5-O6-C7 166°; C5-O6-C7-C8 154°; C13-C14-C15-C16 179°,2.9
4,C1-N2-C4-C5 -74°; N2-C4-C5-O6 65°; C4-C5-O6-C7 178°; C5-O6-C7-C8 154°; C13-C14-C15-C16 178°,7.1
5,C1-N2-C4-C5 166°; N2-C4-C5-O6 -175°; C4-C5-O6-C7 77°; C5-O6-C7-C8 113°; C13-C14-C15-C16 -57°,8.1

COC[C@H]1C[C@H]1/C=C\S(C)(=O)=O:

conformer,shape,relative energy (kJ/mol)
1,C1-O2-C3-C4 -179°; O2-C3-C4-C5 -19°; C5-C6-C7-C8 -154°; C7-C8-S9-C10 100°,0.0
2,C1-O2-C3-C4 -179°; O2-C3-C4-C5 -20°; C5-C6-C7-C8 -159°; C7-C8-S9-C10 -74°,1.2
3,C1-O2-C3-C4 -63°; O2-C3-C4-C5 -146°; C5-C6-C7-C8 168°; C7-C8-S9-C10 -114°,2.7
4,C1-O2-C3-C4 -176°; O2-C3-C4-C5 -146°; C5-C6-C7-C8 -130°; C7-C8-S9-C10 73°,3.0
5,C1-O2-C3-C4 -180°; O2-C3-C4-C5 88°; C5-C6-C7-C8 -161°; C7-C8-S9-C10 -72°,4.1

COC[C@H]1C[C@@H]1/C=C/S(C)(=O)=O:

conformer,shape,relative energy (kJ/mol)
1,C1-O2-C3-C4 -179°; O2-C3-C4-C5 -33°; C5-C6-C7-C8 149°; C7-C8-S9-C10 113°,0.0
2,C1-O2-C3-C4 69°; O2-C3-C4-C5 73°; C5-C6-C7-C8 146°; C7-C8-S9-C10 112°,5.4
3,C1-O2-C3-C4 -67°; O2-C3-C4-C5 -138°; C5-C6-C7-C8 1°; C7-C8-S9-C10 -113°,9.8
4,C1-O2-C3-C4 -180°; O2-C3-C4-C5 -153°; C5-C6-C7-C8 -85°; C7-C8-S9-C10 -112°,10.2
5,C1-O2-C3-C4 -179°; O2-C3-C4-C5 -150°; C5-C6-C7-C8 74°; C7-C8-S9-C10 115°,18.9

O=C[C@H]1[C@H]2CCC[C@H](NS(=O)(=O)[C@H]3CSC[C@@H]4SC[C@@H]34)[C@H]2N[C@@H]1F:

conformer,shape,relative energy (kJ/mol)
1,O1-C2-C3-C4 113°; C7-C8-N9-S10 88°; C8-N9-S10-O11 -20°; N9-S10-C13-C14 56°,0.0
2,O1-C2-C3-C4 113°; C7-C8-N9-S10 89°; C8-N9-S10-O11 -152°; N9-S10-C13-C14 58°,0.1
3,O1-C2-C3-C4 -114°; C7-C8-N9-S10 151°; C8-N9-S10-O11 27°; N9-S10-C13-C14 157°; hydrogen bond N22-H···O11 2.13 Å,2.4
4,O1-C2-C3-C4 -119°; C7-C8-N9-S10 -44°; C8-N9-S10-O11 -39°; N9-S10-C13-C14 -78°,3.1
5,O1-C2-C3-C4 -115°; C7-C8-N9-S10 81°; C8-N9-S10-O11 -130°; N9-S10-C13-C14 149°,3.4

O=C[C@H]1[C@H]2CCC[C@H](NS(=O)(=O)[C@@H]3CSC[C@@H]4SC[C@H]43)[C@H]2N[C@@H]1F:

conformer,shape,relative energy (kJ/mol)
1,O1-C2-C3-C4 101°; C7-C8-N9-S10 86°; C8-N9-S10-O11 -10°; N9-S10-C13-C14 67°,0.0
2,O1-C2-C3-C4 -114°; C7-C8-N9-S10 151°; C8-N9-S10-O11 158°; N9-S10-C13-C14 -61°; hydrogen bond N22-H···O12 2.15 Å,0.2
3,O1-C2-C3-C4 94°; C7-C8-N9-S10 150°; C8-N9-S10-O11 30°; N9-S10-C13-C14 -62°; hydrogen bond N22-H···O11 2.15 Å,0.5
4,O1-C2-C3-C4 108°; C7-C8-N9-S10 103°; C8-N9-S10-O11 176°; N9-S10-C13-C14 -60°,2.3
5,O1-C2-C3-C4 23°; C7-C8-N9-S10 86°; C8-N9-S10-O11 122°; N9-S10-C13-C14 69°; C3 on C4 equatorial; N9 on C8 axial; N22 on C21 axial; S10 on C13 equatorial; S18 on C17 equatorial; C19 on C20 equatorial,12.5